Conformers, computed (gas phase, atoms numbered as in the SMILES, hydrogens last, ±0.4 kJ/mol):

NC(=O)[C@]12CC[C@H](N)C[C@@H]1CC[C@H]2COc1ccncn1:

conformer	shape	ΔE (kJ/mol)
1	H22-N1-C2-O3 10°; N1-C2-C4-C5 -55°; C6-C7-N8-H29 -65°; C12-C13-C14-O15 -169°; C13-C14-O15-C16 -171°; C2 on C4 axial; C13 on C4 equatorial; N8 on C7 equatorial; C11 on C10 equatorial	0.0
2	H22-N1-C2-O3 166°; N1-C2-C4-C5 -56°; C6-C7-N8-H29 -63°; C12-C13-C14-O15 -169°; C13-C14-O15-C16 -171°; C2 on C4 axial; C13 on C4 equatorial; N8 on C7 equatorial; C11 on C10 equatorial	0.3
3	H22-N1-C2-O3 168°; N1-C2-C4-C5 -54°; C6-C7-N8-H29 -63°; C12-C13-C14-O15 -174°; C13-C14-O15-C16 79°; C2 on C4 axial; C13 on C4 equatorial; N8 on C7 equatorial; C11 on C10 equatorial	2.7
4	H22-N1-C2-O3 11°; N1-C2-C4-C5 -58°; C6-C7-N8-H29 -64°; C12-C13-C14-O15 -65°; C13-C14-O15-C16 -80°; C2 on C4 axial; C13 on C4 equatorial; N8 on C7 equatorial; C11 on C10 equatorial	3.0
5	H22-N1-C2-O3 171°; N1-C2-C4-C5 -49°; C6-C7-N8-H29 -67°; C12-C13-C14-O15 -64°; C13-C14-O15-C16 -180°; C2 on C4 axial; C13 on C4 equatorial; N8 on C7 equatorial; C11 on C10 equatorial	5.1

C=Cc1nc(S(=O)(=O)c2nc(Br)nc(S(=O)(=O)NCN)n2)co1:

conformer	shape	ΔE (kJ/mol)
1	C1-C2-C3-N4 8°; N4-C5-S6-O7 -48°; C5-S6-C9-N10 -160°; N13-C14-S15-O16 -40°; C14-S15-N18-C19 66°; hydrogen bond N20-H···N4 2.26 Å	0.0
2	C1-C2-C3-N4 -180°; N4-C5-S6-O7 179°; C5-S6-C9-N10 -22°; N13-C14-S15-O16 73°; C14-S15-N18-C19 73°	5.7
3	C1-C2-C3-N4 -179°; N4-C5-S6-O7 -43°; C5-S6-C9-N10 -163°; N13-C14-S15-O16 -98°; C14-S15-N18-C19 72°	7.4
4	C1-C2-C3-N4 180°; N4-C5-S6-O7 -45°; C5-S6-C9-N10 21°; N13-C14-S15-O16 59°; C14-S15-N18-C19 -71°	8.6
5	C1-C2-C3-N4 0°; N4-C5-S6-O7 -178°; C5-S6-C9-N10 -30°; N13-C14-S15-O16 69°; C14-S15-N18-C19 -71°	12.0

C=C([SiH3])CO/C=C/C(F)(F)F:

conformer	shape	ΔE (kJ/mol)
1	C1-C2-C4-O5 145°; C2-C4-O5-C6 -74°; C4-O5-C6-C7 0°; C6-C7-C8-F9 -122°	0.0
2	C1-C2-C4-O5 0°; C2-C4-O5-C6 -180°; C4-O5-C6-C7 0°; C6-C7-C8-F9 0°	1.3
3	C1-C2-C4-O5 -7°; C2-C4-O5-C6 -80°; C4-O5-C6-C7 4°; C6-C7-C8-F9 -121°	2.3
4	C1-C2-C4-O5 -133°; C2-C4-O5-C6 71°; C4-O5-C6-C7 -171°; C6-C7-C8-F9 -119°	5.0
5	C1-C2-C4-O5 4°; C2-C4-O5-C6 78°; C4-O5-C6-C7 -176°; C6-C7-C8-F9 -121°	6.0

C=C([SiH3])CO/C=C\C(F)(F)F:

conformer	shape	ΔE (kJ/mol)
1	C1-C2-C4-O5 -135°; C2-C4-O5-C6 70°; C4-O5-C6-C7 -173°; C6-C7-C8-F9 176°	0.0
2	C1-C2-C4-O5 5°; C2-C4-O5-C6 80°; C4-O5-C6-C7 -166°; C6-C7-C8-F9 -64°	0.1
3	C1-C2-C4-O5 -134°; C2-C4-O5-C6 71°; C4-O5-C6-C7 -164°; C6-C7-C8-F9 -108°	1.6
4	C1-C2-C4-O5 2°; C2-C4-O5-C6 -178°; C4-O5-C6-C7 -177°; C6-C7-C8-F9 -127°	5.1